## Geometry, calculated (gas phase, Å, at the energy minimum)

22
C8H11BClN
C 1.24 0.39 0.84
H -1.76 1.52 -1.89
H -1.52 -1.92 3.43
Cl -1.33 -0.10 -3.53
C 1.38 0.17 -1.68
H -0.71 -1.53 -1.14
C -0.89 -1.37 0.99
C 0.67 0.10 2.07
H 1.24 -0.64 -2.40
H 1.05 0.57 2.97
H 2.44 0.40 -1.57
C -0.41 -0.79 2.16
H -0.42 -0.91 4.18
B 0.45 1.39 -1.86
N -1.02 -1.04 3.39
C -0.31 -1.07 -0.24
H 2.07 1.09 0.79
H 0.72 2.43 -1.33
C 0.77 -0.20 -0.34
C -0.94 1.37 -2.59
H -0.98 2.20 -3.30
H -1.73 -2.06 1.03
SMILES: Nc1ccc(CBCCl)cc1

22
C7H12BNSi
H 0.90 -2.22 -3.73
H -2.25 3.22 0.89
H 1.99 -2.14 0.99
C -1.21 1.50 1.19
N -2.14 2.47 1.55
H -2.06 -0.04 2.42
Si 0.65 -1.15 -2.74
H 2.71 -1.00 -0.19
C -0.16 1.82 0.31
H -3.01 2.11 1.89
C -0.29 -0.72 1.42
C 0.80 0.87 -0.00
H 1.59 1.13 -0.69
B 0.74 -1.91 -0.89
C 1.79 -1.46 0.17
C -1.26 0.22 1.74
H -0.08 -2.71 -0.56
H -0.11 2.81 -0.12
H -0.35 -1.71 1.84
H 1.66 -0.09 -2.99
C 0.77 -0.41 0.55
H -0.68 -0.57 -3.06
SMILES: Nc1ccc(CB[SiH3])cc1

31
C13H13BN2O2
C -0.59 -0.10 -2.23
C -2.39 0.49 -0.75
C -2.67 -1.25 -2.35
C 1.67 1.13 0.56
C 1.84 -0.26 0.51
H 2.28 -2.09 3.99
H 1.77 1.47 -1.56
N -3.52 -2.28 -2.96
H 2.26 -2.07 1.58
O -4.67 -2.39 -2.56
C 2.11 -1.00 1.65
H 1.73 2.95 -0.58
H 1.78 -0.76 -0.45
B -0.20 1.81 -0.51
H -4.21 -0.65 -0.99
C -1.38 -1.08 -2.82
C -3.20 -0.48 -1.32
H 0.42 0.04 -2.60
C 1.74 1.74 1.82
H 2.06 1.51 3.93
H -0.75 2.54 0.26
O -3.03 -2.97 -3.84
C 2.19 -0.38 2.90
H -2.78 1.11 0.05
C 2.00 1.01 2.97
N 2.51 -1.11 4.04
H -1.02 -1.70 -3.63
H 1.59 2.81 1.90
H 2.20 -0.70 4.90
C -1.07 0.70 -1.19
C 1.34 1.94 -0.68
SMILES: Nc1ccc(CBc2ccc([N+](=O)[O-])cc2)cc1

28
C12H13BN2
H -3.45 -2.10 0.94
H -0.33 1.88 -2.71
C 3.17 1.80 -1.26
H 1.69 1.89 -4.14
C -0.78 -0.04 1.35
C -2.42 -1.79 1.00
C -0.08 -2.32 0.94
C 0.79 1.80 -0.86
H 2.30 1.75 0.69
C 0.66 1.85 -2.26
N 3.03 1.84 -2.59
C -2.10 -0.46 1.24
H 0.72 -3.05 0.83
H -2.61 -4.26 0.26
N -1.71 -4.09 0.67
H -1.22 1.91 2.16
H -1.53 2.00 -0.47
B -0.47 1.80 0.05
H 1.26 -0.69 1.23
H 4.19 1.79 -0.89
C -1.40 -2.74 0.85
H -2.90 0.26 1.35
C 2.10 1.78 -0.37
C 1.79 1.86 -3.06
H -0.99 -4.63 0.22
C -0.45 1.43 1.57
C 0.23 -0.99 1.18
H 0.51 1.53 2.07
SMILES: Nc1ccc(CBc2ccncc2)cc1